**Conformers, computed (gas phase, atoms numbered as in the SMILES, hydrogens last, machine-learned potential, ±0.1 kcal/mol)**

COOCc1ccc(F)cc1:

{"conformer": "1", "shape": "C1-O2-O3-C4 122°; O2-O3-C4-C5 -67°; O3-C4-C5-C6 102°", "relative_energy_kcal_per_mol": 0.00}
{"conformer": "2", "shape": "C1-O2-O3-C4 121°; O2-O3-C4-C5 180°; O3-C4-C5-C6 93°", "relative_energy_kcal_per_mol": 1.08}
{"conformer": "3", "shape": "C1-O2-O3-C4 132°; O2-O3-C4-C5 66°; O3-C4-C5-C6 -130°", "relative_energy_kcal_per_mol": 1.16}

COOCc1cccs1:

{"conformer": "1", "shape": "C1-O2-O3-C4 120°; O2-O3-C4-C5 -68°; O3-C4-C5-C6 101°", "relative_energy_kcal_per_mol": 0.00}
{"conformer": "2", "shape": "C1-O2-O3-C4 -126°; O2-O3-C4-C5 71°; O3-C4-C5-C6 94°", "relative_energy_kcal_per_mol": 0.14}
{"conformer": "3", "shape": "C1-O2-O3-C4 -156°; O2-O3-C4-C5 179°; O3-C4-C5-C6 110°", "relative_energy_kcal_per_mol": 1.33}
{"conformer": "4", "shape": "C1-O2-O3-C4 -144°; O2-O3-C4-C5 179°; O3-C4-C5-C6 109°", "relative_energy_kcal_per_mol": 1.38}
{"conformer": "5", "shape": "C1-O2-O3-C4 119°; O2-O3-C4-C5 178°; O3-C4-C5-C6 107°", "relative_energy_kcal_per_mol": 1.45}

C#CCCOP(=O)(O)O:

{"conformer": "1", "shape": "C2-C3-C4-O5 66°; C3-C4-O5-P6 -103°; C4-O5-P6-O7 -23°; O5-P6-O8-H15 -57°; O5-P6-O9-H16 106°", "relative_energy_kcal_per_mol": 0.00}
{"conformer": "2", "shape": "C2-C3-C4-O5 -176°; C3-C4-O5-P6 -88°; C4-O5-P6-O7 50°; O5-P6-O8-H15 155°; O5-P6-O9-H16 -101°", "relative_energy_kcal_per_mol": 0.66}
{"conformer": "3", "shape": "C2-C3-C4-O5 -180°; C3-C4-O5-P6 177°; C4-O5-P6-O7 -51°; O5-P6-O8-H15 -154°; O5-P6-O9-H16 104°", "relative_energy_kcal_per_mol": 0.88}
{"conformer": "4", "shape": "C2-C3-C4-O5 -62°; C3-C4-O5-P6 -88°; C4-O5-P6-O7 45°; O5-P6-O8-H15 155°; O5-P6-O9-H16 -95°", "relative_energy_kcal_per_mol": 1.22}
{"conformer": "5", "shape": "C2-C3-C4-O5 177°; C3-C4-O5-P6 106°; C4-O5-P6-O7 -179°; O5-P6-O8-H15 -174°; O5-P6-O9-H16 104°", "relative_energy_kcal_per_mol": 1.94}

C#CCOP(=O)(O)O:

{"conformer": "1", "shape": "C2-C3-O4-P5 -69°; C3-O4-P5-O6 -39°; O4-P5-O7-H12 -58°; O4-P5-O8-H13 108°", "relative_energy_kcal_per_mol": 0.00}
{"conformer": "2", "shape": "C2-C3-O4-P5 -171°; C3-O4-P5-O6 48°; O4-P5-O7-H12 -97°; O4-P5-O8-H13 155°", "relative_energy_kcal_per_mol": 0.49}
{"conformer": "3", "shape": "C2-C3-O4-P5 68°; C3-O4-P5-O6 37°; O4-P5-O7-H12 67°; O4-P5-O8-H13 67°", "relative_energy_kcal_per_mol": 0.83}
{"conformer": "4", "shape": "C2-C3-O4-P5 89°; C3-O4-P5-O6 52°; O4-P5-O7-H12 -19°; O4-P5-O8-H13 -109°", "relative_energy_kcal_per_mol": 1.08}

CC(=O)CCOP(=O)(O)O:

{"conformer": "1", "shape": "C1-C2-C4-C5 -160°; C2-C4-C5-O6 82°; C4-C5-O6-P7 -59°; C5-O6-P7-O8 70°; O6-P7-O9-H18 -130°; hydrogen bond O10-H···O3 1.90 Å", "relative_energy_kcal_per_mol": 0.00}
{"conformer": "2", "shape": "C1-C2-C4-C5 93°; C2-C4-C5-O6 54°; C4-C5-O6-P7 68°; C5-O6-P7-O8 23°; O6-P7-O9-H18 -104°; hydrogen bond O10-H···O3 1.76 Å", "relative_energy_kcal_per_mol": 0.93}
{"conformer": "3", "shape": "C1-C2-C4-C5 -87°; C2-C4-C5-O6 -65°; C4-C5-O6-P7 92°; C5-O6-P7-O8 7°; O6-P7-O9-H18 -114°; hydrogen bond O10-H···O3 1.91 Å", "relative_energy_kcal_per_mol": 1.04}
{"conformer": "4", "shape": "C1-C2-C4-C5 -172°; C2-C4-C5-O6 67°; C4-C5-O6-P7 -135°; C5-O6-P7-O8 179°; O6-P7-O9-H18 27°; hydrogen bond O9-H···O3 1.78 Å", "relative_energy_kcal_per_mol": 1.09}
{"conformer": "5", "shape": "C1-C2-C4-C5 180°; C2-C4-C5-O6 68°; C4-C5-O6-P7 -131°; C5-O6-P7-O8 -29°; O6-P7-O9-H18 -76°; hydrogen bond O10-H···O3 1.85 Å", "relative_energy_kcal_per_mol": 2.40}

CC(=O)COP(=O)(O)O:

{"conformer": "1", "shape": "C1-C2-C4-O5 172°; C2-C4-O5-P6 74°; C4-O5-P6-O7 26°; O5-P6-O8-H15 48°; O5-P6-O9-H16 -106°; hydrogen bond O8-H···O3 1.92 Å", "relative_energy_kcal_per_mol": 0.00}
{"conformer": "2", "shape": "C1-C2-C4-O5 176°; C2-C4-O5-P6 72°; C4-O5-P6-O7 26°; O5-P6-O8-H15 -104°; O5-P6-O9-H16 47°; hydrogen bond O9-H···O3 1.92 Å", "relative_energy_kcal_per_mol": 0.02}
{"conformer": "3", "shape": "C1-C2-C4-O5 -175°; C2-C4-O5-P6 -72°; C4-O5-P6-O7 -24°; O5-P6-O8-H15 -78°; O5-P6-O9-H16 -50°; hydrogen bond O9-H···O3 1.93 Å", "relative_energy_kcal_per_mol": 0.64}
{"conformer": "4", "shape": "C1-C2-C4-O5 -173°; C2-C4-O5-P6 -72°; C4-O5-P6-O7 -140°; O5-P6-O8-H15 -38°; O5-P6-O9-H16 -137°; hydrogen bond O8-H···O3 1.85 Å", "relative_energy_kcal_per_mol": 2.82}
{"conformer": "5", "shape": "C1-C2-C4-O5 158°; C2-C4-O5-P6 90°; C4-O5-P6-O7 176°; O5-P6-O8-H15 -24°; O5-P6-O9-H16 108°; hydrogen bond O8-H···O3 1.81 Å", "relative_energy_kcal_per_mol": 2.90}